# Bonds broken and formed (computed, gas phase, 298.15 K, bond dissociation enthalpies in kJ/mol, ±2 kJ/mol)

CP(C)Oc1nnns1 + ClCl (chlorine) -> CP(CCl)Oc1nnns1 + Cl (hydrogen chloride); broken C-H in CP(C)Oc1nnns1 417.1, Cl-Cl in ClCl (chlorine) 242.0; formed C-Cl in CP(CCl)Oc1nnns1 333.8, H-Cl in Cl (hydrogen chloride) 431.1; ΔH 659.1 - 764.9 = -105.8 kJ/mol